# Enthalpies of isomers, calculated (gas phase, 298.15 K, ±1.1 kJ/mol)

## C4H9BO4

isomer: ΔH relative to the lowest isomer listed (kJ/mol)
OB(O)C[C@H](O)[C@@H]1CO1: 0.0
OB(O)C[C@H](O)[C@H]1CO1: 8.8

## C12H18N4O3S

O=C(N[C@H]1CC[C@@H]2OCCCC[C@H]2NO1)c1ncsn1: 0.0
O=C(N[C@H]1CC[C@H]2OCCCC[C@H]2NO1)c1ncsn1: 9.2
O=C(N[C@H]1CC[C@@H]2OCCCC[C@@H]2NO1)c1ncsn1: 18.3
O=C(N[C@H]1CC[C@H]2OCCCC[C@@H]2NO1)c1ncsn1: 21.2

## C4H9NO2

CCC(=O)NCO: 0.0
CCNC(=O)CO: 15.3
CN(C=O)CCO: 57.8
N[C@H](CO)CC=O: 86.2
NC[C@H](C=O)CO: 86.9
OC/C=N/CCO: 130.3
COCC(=N)CO: 145.1
CCNOC(C)=O: 153.1
OC[C@H]1N[C@@H]1CO: 179.5
C/[N+]([O-])=C/CCO: 251.8
COCCCN=O: 323.3
NCC1COOC1: 337.7

## C11H11NO2

N#CC/C=C(\O)COc1ccccc1: 0.0
N#CC/C=C(/O)COc1ccccc1: 9.5

## C5H10ClNO

NC[C@H]1C[C@H](Cl)CO1: 0.0
NC[C@H]1C[C@@H](Cl)CO1: 4.3

## C4H12ClPSi

C[Si](C)(C)[P@H]CCl: 0.0
CP(C)[SiH2]CCCl: 71.0

## C14H27NSSi

C[Si](C)(C)N1CC[C@H]2[C@H]3CCC[C@H]3CS[C@@H]2C1: 0.0
C[Si](C)(C)N1CC[C@H]2[C@H]3CCC[C@H]3CS[C@H]2C1: 16.0
C[Si](C)(C)N1CC[C@H]2[C@H]3CCC[C@@H]3CS[C@H]2C1: 25.3
C[Si](C)(C)N1CC[C@H]2[C@H]3CCC[C@@H]3CS[C@@H]2C1: 27.3

## C7H12O4

O[C@H]([C@H]1CO1)[C@H](O)C[C@@H]1CO1: 0.0
O[C@H]([C@@H](O)C[C@@H]1CO1)[C@H]1CO1: 0.7
O[C@H]([C@@H](O)C[C@H]1CO1)[C@H]1CO1: 1.6
O[C@H]([C@H](O)C[C@@H]1CO1)[C@@H]1CO1: 3.3